# Reaction energies, calculated (gas phase, 298.15 K, ±0.7 kcal/mol)

reaction                                                                                                                        heat of reaction (kcal/mol)
CNC1CCOC1S + chlorine (ClCl) = CNC1CC(Cl)OC1S + hydrogen chloride (Cl)                                                          -32.9
CNC1CCOC1S + chlorine (ClCl) = SC1OCCC1NCCl + hydrogen chloride (Cl)                                                            -33.8
C=CC(OC)OCC=CC(C)=O + hydrogen chloride (Cl) = COC(OCC=CC(C)=O)C(C)Cl                                                           -16.7
C=CC(OC)OCC=CC(C)=O + hydrogen ([H][H]) = CCC(OC)OCC=CC(C)=O                                                                    -32.3
C=CC(OC)OCC=CC(C)=O + bromine (BrBr) = COC(OCC=CC(C)=O)C(Br)CBr                                                                 -26.6
C=CC(OC)OCC=CC(C)=O + hydrogen bromide (Br) = COC(CCBr)OCC=CC(C)=O                                                              -18.7
CS(=O)(=O)c1cc(C=O)[nH]n1 + methanol (CO) = COC(O)c1cc(S(C)(=O)=O)n[nH]1                                                        -10.2
CS(=O)(=O)c1cc(C=O)[nH]n1 + nitric acid (O[N+](=O)[O-]) = CS(=O)(=O)c1n[nH]c(C=O)c1[N+](=O)[O-] + water (O)                     -19.0
CS(=O)(=O)c1cc(C=O)[nH]n1 + hydroxylamine (NO) = CS(=O)(=O)c1cc(C=NO)[nH]n1 + water (O)                                         -14.3
CS(=O)(=O)c1cc(C=O)[nH]n1 + chlorine (ClCl) = O=Cc1cc(S(=O)(=O)CCl)n[nH]1 + hydrogen chloride (Cl)                              -22.9
CCOC1CCCC(C(=O)c2cc3c([nH]2)CC(NC)C3)C1 + methanol (CO) = CCOC1CCCC(C(O)(OC)c2cc3c([nH]2)CC(NC)C3)C1                            -1.9
CCOC1CCCC(C(=O)c2cc3c([nH]2)CC(NC)C3)C1 + hydroxylamine (NO) = CCOC1CCCC(C(=NO)c2cc3c([nH]2)CC(NC)C3)C1 + water (O)             -9.2
CCOC1CCCC(C(=O)c2cc3c([nH]2)CC(NC)C3)C1 + hydrogen cyanide (C#N) = CCOC1CCCC(C(O)(C#N)c2cc3c([nH]2)CC(NC)C3)C1                  -2.4
CCOC1CCCC(C(=O)c2cc3c([nH]2)CC(NC)C3)C1 + chlorine (ClCl) = CCOC1CCCC(C(=O)c2[nH]c3c(c2Cl)CC(NC)C3)C1 + hydrogen chloride (Cl)  -28.4